# Computed effects of one substituent (isolated molecules, 298.15 K, ±2 kJ/mol)

## Bond dissociation enthalpy

{"substituent": "vinyl", "molecule": "C=CCC(=O)Nc1cccc(C(C)=O)c1", "product": "[CH2]C=C + CC(=O)c1cccc(N[C]=O)c1", "bond_dissociation_enthalpy_kj_per_mol": 308.7}
{"substituent": "formyl", "molecule": "CC(=O)c1cccc(NC(=O)CC=O)c1", "product": "CC(=O)c1cccc(N[C]=O)c1 + [CH2]C=O", "bond_dissociation_enthalpy_kj_per_mol": 339.6}
{"substituent": "dimethylamino", "molecule": "CC(=O)c1cccc(NC(=O)CN(C)C)c1", "product": "CC(=O)c1cccc(N[C]=O)c1 + [CH2]N(C)C", "bond_dissociation_enthalpy_kj_per_mol": 345.3}
{"substituent": "amino", "molecule": "CC(=O)c1cccc(NC(=O)CN)c1", "product": "CC(=O)c1cccc(N[C]=O)c1 + [CH2]N", "bond_dissociation_enthalpy_kj_per_mol": 348.7}
{"substituent": "nitro", "molecule": "CC(=O)c1cccc(NC(=O)C[N+](=O)[O-])c1", "product": "CC(=O)c1cccc(N[C]=O)c1 + [CH2][N+](=O)[O-]", "bond_dissociation_enthalpy_kj_per_mol": 355.0}
{"substituent": "methoxycarbonyl", "molecule": "COC(=O)CC(=O)Nc1cccc(C(C)=O)c1", "product": "[CH2]C(=O)OC + CC(=O)c1cccc(N[C]=O)c1", "bond_dissociation_enthalpy_kj_per_mol": 355.4}
{"substituent": "bromo", "molecule": "CC(=O)c1cccc(NC(=O)CBr)c1", "product": "CC(=O)c1cccc(N[C]=O)c1 + [CH2]Br", "bond_dissociation_enthalpy_kj_per_mol": 361.1}
{"substituent": "acetoxy", "molecule": "CC(=O)OCC(=O)Nc1cccc(C(C)=O)c1", "product": "[CH2]OC(C)=O + CC(=O)c1cccc(N[C]=O)c1", "bond_dissociation_enthalpy_kj_per_mol": 361.2}
{"substituent": "carbamoyl", "molecule": "CC(=O)c1cccc(NC(=O)CC(N)=O)c1", "product": "CC(=O)c1cccc(N[C]=O)c1 + [CH2]C(N)=O", "bond_dissociation_enthalpy_kj_per_mol": 364.4}
{"substituent": "methyl", "molecule": "CCC(=O)Nc1cccc(C(C)=O)c1", "product": "[CH2]C + CC(=O)c1cccc(N[C]=O)c1", "bond_dissociation_enthalpy_kj_per_mol": 365.9}
{"substituent": "isopropyl", "molecule": "CC(=O)c1cccc(NC(=O)CC(C)C)c1", "product": "CC(=O)c1cccc(N[C]=O)c1 + [CH2]C(C)C", "bond_dissociation_enthalpy_kj_per_mol": 370.2}
{"substituent": "aminomethyl", "molecule": "CC(=O)c1cccc(NC(=O)CCN)c1", "product": "CC(=O)c1cccc(N[C]=O)c1 + [CH2]CN", "bond_dissociation_enthalpy_kj_per_mol": 383.1}

{"substituent": "tert-butyl", "molecule": "C=Cc1cc(C(C)(C)C)ccn1", "product": "C=Cc1cc(C(C)(C)C)[c]cn1 + [H]", "bond_dissociation_enthalpy_kj_per_mol": 470.8}
{"substituent": "acetyl", "molecule": "C=Cc1cc(C(C)=O)ccn1", "product": "C=Cc1cc(C(C)=O)[c]cn1 + [H]", "bond_dissociation_enthalpy_kj_per_mol": 472.7}
{"substituent": "ethyl", "molecule": "C=Cc1cc(CC)ccn1", "product": "C=Cc1cc(CC)[c]cn1 + [H]", "bond_dissociation_enthalpy_kj_per_mol": 475.1}
{"substituent": "methyl", "molecule": "C=Cc1cc(C)ccn1", "product": "C=Cc1cc(C)[c]cn1 + [H]", "bond_dissociation_enthalpy_kj_per_mol": 475.3}
{"substituent": "H", "molecule": "2-vinylpyridine (C=Cc1ccccn1)", "product": "C=Cc1cc[c]cn1 + [H]", "bond_dissociation_enthalpy_kj_per_mol": 475.4}
{"substituent": "acetamido", "molecule": "C=Cc1cc(NC(C)=O)ccn1", "product": "C=Cc1cc(NC(C)=O)[c]cn1 + [H]", "bond_dissociation_enthalpy_kj_per_mol": 476.8}
{"substituent": "acetoxy", "molecule": "C=Cc1cc(OC(C)=O)ccn1", "product": "C=Cc1cc(OC(C)=O)[c]cn1 + [H]", "bond_dissociation_enthalpy_kj_per_mol": 478.0}
{"substituent": "bromo", "molecule": "C=Cc1cc(Br)ccn1", "product": "C=Cc1cc(Br)[c]cn1 + [H]", "bond_dissociation_enthalpy_kj_per_mol": 481.4}
{"substituent": "methylsulfonyl", "molecule": "C=Cc1cc(S(C)(=O)=O)ccn1", "product": "C=Cc1cc(S(C)(=O)=O)[c]cn1 + [H]", "bond_dissociation_enthalpy_kj_per_mol": 482.5}
{"substituent": "chloro", "molecule": "C=Cc1cc(Cl)ccn1", "product": "C=Cc1cc(Cl)[c]cn1 + [H]", "bond_dissociation_enthalpy_kj_per_mol": 483.3}
{"substituent": "cyano", "molecule": "C=Cc1cc(C#N)ccn1", "product": "C=Cc1cc(C#N)[c]cn1 + [H]", "bond_dissociation_enthalpy_kj_per_mol": 483.5}
{"substituent": "nitro", "molecule": "C=Cc1cc([N+](=O)[O-])ccn1", "product": "C=Cc1cc([N+](=O)[O-])[c]cn1 + [H]", "bond_dissociation_enthalpy_kj_per_mol": 488.5}

## Deprotonation enthalpy

{"substituent": "carboxy", "molecule": "O=C(O)CC(=O)Nc1cccc(C2CC2)c1", "product": "O=C(O)CC(=O)[N-]c1cccc(C2CC2)c1", "deprotonation_enthalpy_kj_per_mol": 1385.8}
{"substituent": "nitro", "molecule": "O=C(C[N+](=O)[O-])Nc1cccc(C2CC2)c1", "product": "O=C(C[N+](=O)[O-])[N-]c1cccc(C2CC2)c1", "deprotonation_enthalpy_kj_per_mol": 1407.6}
{"substituent": "cyano", "molecule": "N#CCC(=O)Nc1cccc(C2CC2)c1", "product": "N#CCC(=O)[N-]c1cccc(C2CC2)c1", "deprotonation_enthalpy_kj_per_mol": 1414.9}
{"substituent": "methylsulfonyl", "molecule": "CS(=O)(=O)CC(=O)Nc1cccc(C2CC2)c1", "product": "CS(=O)(=O)CC(=O)[N-]c1cccc(C2CC2)c1", "deprotonation_enthalpy_kj_per_mol": 1415.7}
{"substituent": "trifluoromethyl", "molecule": "O=C(CC(F)(F)F)Nc1cccc(C2CC2)c1", "product": "O=C(CC(F)(F)F)[N-]c1cccc(C2CC2)c1", "deprotonation_enthalpy_kj_per_mol": 1415.9}
{"substituent": "carbamoyl", "molecule": "NC(=O)CC(=O)Nc1cccc(C2CC2)c1", "product": "NC(=O)CC(=O)[N-]c1cccc(C2CC2)c1", "deprotonation_enthalpy_kj_per_mol": 1419.8}
{"substituent": "hydroxy", "molecule": "O=C(CO)Nc1cccc(C2CC2)c1", "product": "O=C(CO)[N-]c1cccc(C2CC2)c1", "deprotonation_enthalpy_kj_per_mol": 1420.9}
{"substituent": "acetoxy", "molecule": "CC(=O)OCC(=O)Nc1cccc(C2CC2)c1", "product": "CC(=O)OCC(=O)[N-]c1cccc(C2CC2)c1", "deprotonation_enthalpy_kj_per_mol": 1436.4}
{"substituent": "methoxycarbonyl", "molecule": "COC(=O)CC(=O)Nc1cccc(C2CC2)c1", "product": "COC(=O)CC(=O)[N-]c1cccc(C2CC2)c1", "deprotonation_enthalpy_kj_per_mol": 1450.5}
{"substituent": "cyclopropyl", "molecule": "O=C(CC1CC1)Nc1cccc(C2CC2)c1", "product": "O=C(CC1CC1)[N-]c1cccc(C2CC2)c1", "deprotonation_enthalpy_kj_per_mol": 1452.0}
{"substituent": "methyl", "molecule": "CCC(=O)Nc1cccc(C2CC2)c1", "product": "CCC(=O)[N-]c1cccc(C2CC2)c1", "deprotonation_enthalpy_kj_per_mol": 1457.2}
{"substituent": "dimethylamino", "molecule": "CN(C)CC(=O)Nc1cccc(C2CC2)c1", "product": "CN(C)CC(=O)[N-]c1cccc(C2CC2)c1", "deprotonation_enthalpy_kj_per_mol": 1470.4}